Calculated geometry and vibrations (isolated molecules, Å, at the energy minimum)

CC(=O)[C@]12CCCCCN[C@H]1[C@@H](CCO)CCC2, C15H27NO2

45
CC(=O)[C@]12CCCCCN[C@H]1[C@@H](CCO)CCC2 C15H27NO2
H -2.0974 1.5043 2.0253
H -0.5411 -2.2868 -2.6701
H -1.5078 -0.2843 3.5477
H 2.2335 -3.0310 -1.6687
C 2.0676 3.0502 0.1308
H -1.7876 3.2003 0.2920
H -0.0562 -1.1388 4.1007
H -1.1188 -2.1519 -0.6364
C 0.7804 2.7810 -0.6400
H -2.5056 -0.4633 -0.2738
H -0.5401 0.9554 -2.1055
O 2.8223 1.8833 0.4064
H 1.8230 3.5727 1.0622
C 0.0180 -0.4833 2.0779
C -1.6321 2.1503 0.0367
H 2.7210 3.6998 -0.4497
C 0.5315 -2.0988 -2.5972
C 1.1569 -2.9631 -1.4970
C -0.1433 1.8219 0.1159
H -2.6560 -0.8599 1.4285
H -2.0137 2.0125 -0.9794
H 0.9613 -2.4292 -3.5460
C 0.9375 -2.5074 -0.0512
C 0.1094 0.3563 -0.2760
C -0.6295 -0.5811 0.6994
H 0.7668 -3.9770 -1.6179
H -1.2509 -1.9469 3.0485
C -2.3987 1.2514 1.0032
H -0.9535 -2.6956 1.0120
H 0.6147 -0.1748 -3.5016
O 1.1333 -0.0171 2.2332
C -0.7425 -1.0108 3.2695
C -0.4982 -2.0562 0.2537
H 0.2809 3.7409 -0.7992
N -0.2851 0.0876 -1.6600
H 1.2226 -3.3260 0.6110
H -3.4711 1.4407 0.9373
H 1.0297 2.3829 -1.6270
H 1.7364 -0.3489 -2.1593
H 1.1795 0.1814 -0.1797
H 1.6340 -1.7008 0.1769
C 0.7177 -0.5843 -2.4957
H 0.1175 1.9105 1.1754
H 2.3561 1.3570 1.0666
C -2.1223 -0.2227 0.7206

Harmonic vibrations (cm^-1): 56, 74, 92, 100, 108, 135, 141, 165, 167, 197, 216, 248, 261, 280, 297, 316, 326, 341, 364, 388, 413, 438, 451, 489, 507, 524, 534, 558, 576, 617, 637, 687, 723, 751, 773, 835, 839, 862, 872, 900, 909, 930, 952, 958, 965, 988, 999, 1018, 1024, 1050, 1061, 1066, 1091, 1100, 1108, 1122, 1136, 1153, 1154, 1171, 1174, 1193, 1208, 1219, 1229, 1246, 1263, 1274, 1282, 1311, 1318, 1328, 1336, 1346, 1354, 1364, 1374, 1380, 1385, 1390, 1394, 1398, 1401, 1407, 1412, 1421, 1424, 1436, 1466, 1481, 1482, 1485, 1487, 1490, 1493, 1496, 1500, 1507, 1511, 1513, 1518, 1730, 2974, 2999, 3010, 3016, 3020, 3021, 3028, 3033, 3036, 3044, 3048, 3053, 3059, 3065, 3068, 3071, 3075, 3078, 3082, 3086, 3094, 3098, 3100, 3122, 3164, 3565, 3751
Zero-point energy: 257.9 kcal/mol
Entropy at 298.15 K (vibrations below 60 cm^-1 counted as 60): 555.0 J/(mol K)
Rotational constants (GHz): 0.474, 0.400, 0.332

CC(=O)[C@]12CCCCOC[C@H]1OC[C@H](OCc1nnn[nH]1)[C@H]2CN, C15H25N5O4

49
CC(=O)[C@]12CCCCOC[C@H]1OC[C@H](OCc1nnn[nH]1)[C@H]2CN C15H25N5O4
H -1.8838 0.8206 -1.3342
C 0.7225 -0.9036 -1.1975
C 1.9861 -2.7420 -2.1085
C -1.1220 4.2368 1.0167
C 0.7351 1.3869 0.9165
H 0.0556 -1.0763 2.1233
C 0.6417 2.5974 1.8635
H 0.7101 4.7438 1.9257
C -1.2682 2.8456 -0.8980
H -1.1844 -2.9845 1.0452
H -1.6310 4.3447 1.9734
O -1.7961 3.1656 0.3709
C -1.6795 0.6310 1.3469
N -0.1843 -2.9825 1.2062
H -3.7318 0.2443 1.7024
H -3.4332 1.3953 0.3848
C -0.9882 1.3522 -0.9915
C -3.0980 0.4709 0.8504
H -0.0712 2.3925 2.6593
H 0.8560 -4.0695 0.0998
H -1.2616 5.1622 0.4483
H 1.9338 -2.7715 -3.1980
N 2.9944 -5.0534 -2.0171
H 1.7184 -0.5428 -0.9153
H 1.6219 2.6599 2.3403
C 0.2077 -0.1030 -2.3786
H -3.1783 -0.3281 0.1128
H 0.9278 -0.0978 -3.1954
H 0.9293 4.0897 0.3272
H 1.2838 0.6268 1.4722
C -0.5293 0.7094 0.3355
H -0.3280 3.3627 -1.0849
N 2.8351 -6.0973 -1.1575
C -0.2152 -0.7929 0.0007
H 2.8249 -2.1009 -1.8226
C 0.3543 3.9648 1.2474
O 0.7819 -2.2757 -1.5328
C 0.3163 -1.5940 1.2008
H -0.7242 -0.5599 -2.7340
O -1.4478 0.5865 2.5377
N 1.5596 -4.5574 -0.4805
H -0.0561 -3.3742 2.1322
H -1.1576 -1.2544 -0.3210
H -1.9712 3.1428 -1.6786
H 1.4063 -1.6415 1.1496
H 1.3727 1.6539 0.0688
N 1.9756 -5.8090 -0.2370
O -0.0026 1.2408 -2.0055
C 2.1930 -4.1148 -1.5700

Harmonic vibrations (cm^-1): 21, 38, 50, 73, 88, 93, 114, 139, 151, 166, 171, 184, 206, 208, 210, 225, 255, 257, 268, 287, 293, 314, 338, 342, 354, 370, 400, 417, 428, 471, 490, 508, 532, 542, 561, 614, 627, 670, 690, 711, 728, 761, 809, 812, 863, 891, 898, 918, 955, 959, 973, 992, 1001, 1006, 1013, 1022, 1033, 1037, 1038, 1060, 1061, 1067, 1074, 1096, 1103, 1106, 1124, 1129, 1135, 1147, 1168, 1170, 1184, 1191, 1207, 1223, 1241, 1248, 1256, 1261, 1272, 1278, 1287, 1317, 1319, 1332, 1339, 1347, 1348, 1372, 1376, 1382, 1384, 1390, 1402, 1402, 1416, 1419, 1423, 1433, 1435, 1447, 1475, 1486, 1491, 1494, 1497, 1497, 1506, 1511, 1515, 1530, 1534, 1618, 1656, 1749, 2994, 2996, 3002, 3009, 3014, 3023, 3031, 3035, 3038, 3043, 3046, 3050, 3068, 3076, 3090, 3091, 3101, 3104, 3108, 3119, 3128, 3132, 3160, 3484, 3563
Zero-point energy: 263.1 kcal/mol
Entropy at 298.15 K (vibrations below 60 cm^-1 counted as 60): 641.7 J/(mol K)
Rotational constants (GHz): 0.564, 0.126, 0.117

CC(=O)[C@]12CCCN[C@@H]1CCSC2, C10H17NOS

30
CC(=O)[C@]12CCCN[C@@H]1CCSC2 C10H17NOS
C 0.1030 0.1329 -0.4349
H 1.4217 1.7869 -0.8195
C -1.7811 -0.1295 -2.2171
C 1.1923 -2.0155 1.2445
H -0.3646 1.2275 2.8396
C -1.3069 -0.3390 -0.7990
C 0.3232 0.2329 1.0955
H -2.6568 -0.7481 -2.3878
C -0.4007 2.6547 1.2402
H 2.2084 -1.6577 1.4393
H 2.1079 -0.4838 -0.8590
H -1.0064 -0.3665 -2.9449
S -0.7351 2.7894 -0.5316
O -2.0218 -0.9039 0.0038
H 0.6187 3.0003 1.4255
H 0.9577 -1.0328 -2.0650
H -1.6340 0.9391 1.6523
H -0.6807 -1.3934 1.7189
C 1.1044 -0.9022 -0.9905
H 1.0721 -2.9527 1.7873
C 1.0190 -2.2350 -0.2562
C -0.5943 1.2435 1.7726
N 0.2648 -1.0390 1.8006
H -2.0533 0.9184 -2.3455
H 1.3548 0.5975 1.2102
H -1.0825 3.3528 1.7230
H 0.0508 -2.7060 -0.4427
H 0.3326 1.4506 -2.1584
C 0.3997 1.4932 -1.0713
H 1.7871 -2.9149 -0.6299

Harmonic vibrations (cm^-1): 80, 132, 134, 159, 165, 182, 271, 274, 287, 319, 343, 359, 388, 431, 454, 474, 516, 554, 603, 637, 661, 695, 771, 793, 820, 862, 878, 887, 931, 944, 990, 993, 1017, 1028, 1036, 1068, 1098, 1109, 1136, 1161, 1164, 1186, 1191, 1220, 1242, 1257, 1282, 1293, 1318, 1339, 1352, 1358, 1376, 1386, 1388, 1401, 1403, 1461, 1473, 1482, 1486, 1489, 1492, 1494, 1502, 1517, 1750, 2962, 3012, 3014, 3032, 3032, 3038, 3047, 3049, 3065, 3079, 3090, 3100, 3102, 3112, 3122, 3160, 3523
Zero-point energy: 165.1 kcal/mol
Entropy at 298.15 K (vibrations below 60 cm^-1 counted as 60): 447.6 J/(mol K)
Rotational constants (GHz): 1.059, 0.658, 0.546

CC(=O)[C@]12CCNCC[C@]1(Cl)COCN2, C10H17ClN2O2

32
CC(=O)[C@]12CCNCC[C@]1(Cl)COCN2 C10H17ClN2O2
H 1.4751 -2.5982 -1.2305
C -0.3549 1.5948 -0.1790
C 2.7741 -0.2825 0.6463
N -2.1118 0.7373 -1.6829
C 1.4313 -1.8539 -0.4386
H 3.7991 0.0754 0.6568
C 0.4063 -0.7796 -0.8173
H -1.3810 -1.5498 0.0233
H 2.5187 -0.6795 1.6360
H 0.2554 0.5386 3.6675
H 2.1782 1.2610 -0.5120
H -2.9490 -1.2190 -1.6934
C -1.8414 1.2959 -0.3682
H -0.8146 1.5717 2.7219
C 0.1317 1.0289 2.7063
H -0.8407 -2.4090 -1.3935
N 1.8904 0.8187 0.3535
H -2.2194 0.6777 0.4602
C 0.4972 0.3857 0.2091
H -0.2203 2.3536 0.5912
H 0.9354 1.7342 2.5204
H -3.0181 1.0393 -2.0040
C 0.0566 -0.0372 1.6383
C -0.9770 -1.4080 -0.9754
O -0.3409 -1.1469 1.9167
H 1.1038 -2.3292 0.4905
H -2.3770 2.2433 -0.3123
O 2.7353 -1.3308 -0.3025
Cl 0.9517 -0.1518 -2.4303
H 0.0264 2.0052 -1.1141
H -1.7258 -0.8784 -2.9131
C -1.9948 -0.7077 -1.8706

Harmonic vibrations (cm^-1): 62, 100, 135, 150, 162, 166, 201, 230, 241, 273, 303, 314, 327, 348, 373, 421, 431, 457, 484, 503, 554, 580, 599, 622, 682, 684, 711, 799, 827, 870, 889, 921, 964, 983, 996, 1006, 1036, 1055, 1066, 1080, 1100, 1118, 1131, 1137, 1174, 1191, 1198, 1219, 1244, 1269, 1285, 1300, 1300, 1332, 1350, 1370, 1383, 1384, 1390, 1395, 1418, 1435, 1470, 1487, 1490, 1494, 1497, 1504, 1507, 1513, 1513, 1526, 1759, 2949, 2980, 3002, 3038, 3041, 3050, 3064, 3068, 3083, 3114, 3119, 3132, 3135, 3137, 3173, 3513, 3572
Zero-point energy: 172.5 kcal/mol
Entropy at 298.15 K (vibrations below 60 cm^-1 counted as 60): 481.6 J/(mol K)
Rotational constants (GHz): 0.717, 0.613, 0.454

CC(=O)[C@]12CCNCC[C@@]1(Cl)COCN2, C10H17ClN2O2

32
CC(=O)[C@]12CCNCC[C@@]1(Cl)COCN2 C10H17ClN2O2
H 2.7277 0.8311 0.0611
H 0.4589 -3.3119 0.1904
C -1.2820 -1.2957 -0.9631
H -2.2745 0.1788 0.8822
C 1.2622 2.3432 0.2873
C 1.8227 -1.3728 -0.7166
C 1.6809 0.8819 0.3668
H -2.2777 0.4852 -1.6988
H -3.3208 -0.6761 -0.8802
H 1.0384 -3.1269 1.8696
H -1.1458 1.9995 -0.7430
H -0.9046 0.5454 1.8877
C -0.4335 -0.6102 0.1418
C 0.8251 -2.6121 0.9372
H -0.1651 3.6191 0.9263
H 1.2653 2.6542 -0.7637
O -1.0130 -2.4170 -1.3311
H 2.7828 -1.0354 -1.1008
H 0.0691 -1.1176 2.0407
H 1.3559 -2.0376 -1.4470
H 1.6458 0.5483 1.4057
H 2.0277 2.9250 0.8014
C -2.4686 -0.5741 -1.5534
H -2.0451 2.4601 0.6972
C 0.9249 -0.1473 -0.4812
Cl 0.6713 0.5112 -2.1547
C -1.1509 1.9425 0.3506
H -2.7144 -1.0468 -2.4993
O 2.0563 -2.0541 0.4951
C -1.2347 0.5011 0.8489
N -0.1793 -1.6123 1.1948
N -0.0049 2.6212 0.9481

Harmonic vibrations (cm^-1): 50, 106, 123, 163, 172, 185, 222, 235, 252, 283, 307, 330, 332, 367, 377, 399, 407, 458, 501, 512, 532, 571, 586, 636, 656, 732, 766, 794, 848, 868, 884, 937, 957, 962, 985, 1006, 1032, 1041, 1067, 1079, 1098, 1107, 1125, 1148, 1175, 1188, 1204, 1221, 1234, 1254, 1282, 1304, 1315, 1342, 1356, 1370, 1383, 1389, 1391, 1400, 1424, 1436, 1468, 1472, 1485, 1492, 1496, 1501, 1506, 1514, 1518, 1534, 1762, 2998, 3010, 3043, 3048, 3051, 3055, 3077, 3083, 3091, 3092, 3105, 3120, 3135, 3153, 3172, 3536, 3537
Zero-point energy: 172.9 kcal/mol
Entropy at 298.15 K (vibrations below 60 cm^-1 counted as 60): 478.2 J/(mol K)
Rotational constants (GHz): 0.715, 0.555, 0.486

CC(=O)[C@]12CCO[C@H]1N(CO)CC2, C9H15NO3

28
CC(=O)[C@]12CCO[C@H]1N(CO)CC2 C9H15NO3
C -0.7947 -0.5133 -0.3698
H -1.9988 2.5687 -0.7819
H 0.3526 -3.5487 -1.4326
H -0.3279 -1.9933 1.1691
H 0.9627 -0.5196 2.5135
H -1.6279 -0.8978 1.6214
H -2.8805 0.0769 -0.0787
O -1.7570 -2.1121 -1.8520
H 2.9642 0.8657 1.5490
C -1.4890 1.7569 -0.2695
H 0.9963 -2.1933 -2.3502
H -0.0559 0.8710 2.1330
H 0.9991 0.2673 -1.4794
H 1.2457 -2.2353 -0.6038
H -2.2521 0.3437 -1.7024
H -1.5420 1.9332 0.8089
O -0.1283 1.7584 -0.7067
C 2.2911 1.2114 0.7675
C -0.7645 -1.7382 -1.2678
C 0.4177 0.4299 -0.5718
C -2.0024 0.3804 -0.6435
H 2.8438 1.2851 -0.1728
O 1.8362 2.4842 1.1840
N 1.2511 0.2358 0.5784
C -0.6675 -0.9590 1.1136
C 0.5455 -2.4799 -1.3988
H 1.1936 2.7621 0.5214
C 0.3888 -0.0400 1.7215

Harmonic vibrations (cm^-1): 34, 46, 105, 112, 159, 168, 213, 236, 245, 303, 346, 357, 421, 470, 535, 556, 586, 600, 625, 661, 703, 791, 869, 894, 910, 925, 958, 972, 981, 1005, 1016, 1031, 1040, 1055, 1073, 1109, 1146, 1157, 1177, 1204, 1219, 1240, 1254, 1269, 1295, 1311, 1328, 1342, 1374, 1379, 1390, 1392, 1397, 1408, 1457, 1482, 1488, 1492, 1505, 1514, 1529, 1548, 1765, 3016, 3025, 3030, 3047, 3062, 3079, 3081, 3090, 3114, 3118, 3118, 3124, 3137, 3159, 3766
Zero-point energy: 151.7 kcal/mol
Entropy at 298.15 K (vibrations below 60 cm^-1 counted as 60): 457.1 J/(mol K)
Rotational constants (GHz): 1.373, 0.659, 0.560